**Bond lengths and angles, computed (gas phase, atoms numbered as in the SMILES, hydrogens last)**

**C#Cc1cccc(C(=O)NCCl)c1**

| bond | length (Å) |
| --- | --- |
| C1#C2 | 1.207 |
| C2-C3 | 1.430 |
| C3:C4 | 1.397 |
| C4:C5 | 1.389 |
| C5:C6 | 1.388 |
| C6:C7 | 1.394 |
| C7-C8 | 1.494 |
| C8=O9 | 1.215 |
| C8-N10 | 1.372 |
| N10-C11 | 1.415 |
| C11-Cl12 | 1.807 |
| C7:C13 | 1.391 |
| C13:C3 | 1.398 |

| angle | value (degrees) |
| --- | --- |
| C1-C2-C3 | 179.8 |
| C2-C3-C4 | 120.5 |
| C2-C3-C13 | 120.1 |
| C4-C3-C13 | 119.4 |
| C3-C4-C5 | 120.1 |
| C4-C5-C6 | 120.3 |
| C5-C6-C7 | 120.0 |
| C6-C7-C8 | 117.4 |
| C6-C7-C13 | 119.9 |
| C8-C7-C13 | 122.8 |
| C7-C8-O9 | 122.0 |
| C7-C8-N10 | 115.9 |
| O9-C8-N10 | 122.1 |
| C8-N10-C11 | 120.9 |

**C1CC[C@@H]2CC[C@@]23CCC[C@@H]3C1**

| bond | length (Å) |
| --- | --- |
| C1-C2 | 1.528 |
| C2-C3 | 1.530 |
| C3-C4 | 1.522 |
| C4-C5 | 1.550 |
| C5-C6 | 1.545 |
| C6-C7 | 1.553 |
| C7-C8 | 1.527 |
| C8-C9 | 1.535 |
| C9-C10 | 1.545 |
| C10-C11 | 1.540 |
| C11-C12 | 1.521 |
| C12-C1 | 1.523 |
| C7-C4 | 1.553 |
| C11-C7 | 1.531 |

| angle | value (degrees) |
| --- | --- |
| C2-C1-C12 | 115.8 |
| C1-C2-C3 | 114.6 |
| C2-C3-C4 | 117.0 |
| C3-C4-C5 | 115.4 |
| C3-C4-C7 | 118.6 |
| C5-C4-C7 | 88.8 |
| C4-C5-C6 | 90.0 |
| C5-C6-C7 | 89.0 |
| C6-C7-C8 | 111.8 |
| C6-C7-C4 | 89.6 |
| C6-C7-C11 | 118.7 |
| C8-C7-C4 | 113.1 |
| C8-C7-C11 | 101.7 |
| C4-C7-C11 | 122.4 |

**FC(F)(F)/C=C\OCC1CCC1**

| bond | length (Å) |
| --- | --- |
| F1-C2 | 1.341 |
| C2-F3 | 1.341 |
| C2-F4 | 1.340 |
| C2-C5 | 1.488 |
| C5=C6 | 1.335 |
| C6-O7 | 1.339 |
| O7-C8 | 1.430 |
| C8-C9 | 1.504 |
| C9-C10 | 1.545 |
| C10-C11 | 1.545 |
| C11-C12 | 1.545 |
| C12-C9 | 1.545 |

| angle | value (degrees) |
| --- | --- |
| F1-C2-F3 | 106.4 |
| F1-C2-F4 | 107.0 |
| F1-C2-C5 | 112.9 |
| F3-C2-F4 | 107.0 |
| F3-C2-C5 | 112.9 |
| F4-C2-C5 | 110.4 |
| C2-C5-C6 | 122.8 |
| C5-C6-O7 | 122.4 |
| C6-O7-C8 | 115.4 |
| O7-C8-C9 | 108.3 |
| C8-C9-C10 | 119.2 |
| C8-C9-C12 | 119.0 |
| C10-C9-C12 | 88.4 |
| C9-C10-C11 | 88.1 |

**CP(C)(=O)C/C=C\CC(N)=O**

| bond | length (Å) |
| --- | --- |
| C1-P2 | 1.797 |
| P2-C3 | 1.798 |
| P2=O4 | 1.483 |
| P2-C5 | 1.814 |
| C5-C6 | 1.503 |
| C6=C7 | 1.336 |
| C7-C8 | 1.498 |
| C8-C9 | 1.525 |
| C9-N10 | 1.349 |
| C9=O11 | 1.219 |

| angle | value (degrees) |
| --- | --- |
| C1-P2-C3 | 105.8 |
| C1-P2-O4 | 113.5 |
| C1-P2-C5 | 105.6 |
| C3-P2-O4 | 112.7 |
| C3-P2-C5 | 104.9 |
| O4-P2-C5 | 113.5 |
| P2-C5-C6 | 112.8 |
| C5-C6-C7 | 125.9 |
| C6-C7-C8 | 126.5 |
| C7-C8-C9 | 109.1 |
| C8-C9-N10 | 114.6 |
| C8-C9-O11 | 121.4 |
| N10-C9-O11 | 124.1 |